**Geometry (calculated, isolated molecules, Å, at the energy minimum)**

43
C13H22N6O2
H -0.018 1.008 0.966
H 2.491 2.760 -1.705
H 2.479 0.624 -0.702
N -0.167 3.118 -0.564
H -1.292 4.632 -2.693
H -0.085 -5.865 2.420
C -0.173 1.743 -1.029
C -1.687 -2.921 2.252
H -2.596 -3.356 2.666
H 2.317 0.479 1.044
C -1.447 3.803 -0.684
H -1.204 -2.295 2.998
C 0.628 -3.047 -1.359
H -2.181 3.238 -0.107
O 0.490 -1.238 1.691
C -1.961 4.004 -2.107
C -0.166 -3.974 0.648
H 0.857 4.145 -2.134
C 0.947 3.915 -1.064
N 0.192 -5.185 0.142
N 2.239 3.299 -0.890
H -2.072 3.051 -2.625
C 2.431 2.506 0.317
C 0.301 -1.455 0.517
H -2.938 4.487 -2.089
N -0.832 -4.008 1.814
H -1.342 4.772 -0.192
H 0.867 -2.220 -2.011
H -1.140 -5.032 3.581
H 0.909 4.863 -0.519
H 3.492 2.511 0.566
C 0.184 -2.811 -0.069
H -1.966 -2.297 1.405
C 1.985 1.051 0.178
N 0.836 -4.262 -1.869
N 0.689 -5.303 -1.058
C 0.489 0.856 0.014
H 0.316 1.616 -2.004
H -1.203 1.403 -1.146
O 0.235 -0.504 -0.424
C -0.980 -5.265 2.530
H 1.904 2.996 1.136
H -1.829 -5.840 2.156

Structure: CCN1CNCC[C@H](OC(=O)c2cnnnc2N(C)C)C1